# Bonds broken and formed (computed, gas phase, 298.15 K, bond dissociation enthalpies in kJ/mol, machine-learned potential, ±2 kJ/mol)

C#CCNCC + methane, C → ethane, CC + C#CCNC; broken C-C in C#CCNCC 350, C-H in methane, C 438; formed C-C in ethane, CC 377, C-H in C#CCNC 393; ΔH 788 - 770 = 18 kJ/mol

O=S(=O)(NCO)c1cccc(F)c1 + hydrogen fluoride, F → fluorine, FF + O=S(=O)(NCO)c1ccccc1; broken F-C in O=S(=O)(NCO)c1cccc(F)c1 527, F-H in hydrogen fluoride, F 570; formed F-F in fluorine, FF 160, C-H in O=S(=O)(NCO)c1ccccc1 474; ΔH 1097 - 634 = 463 kJ/mol

Nc1nccc(C(=O)O)n1 + water, O → O=C(O)c1ccnc(O)n1 + ammonia, N; broken C-N in Nc1nccc(C(=O)O)n1 472, O-H in water, O 496; formed C-O in O=C(O)c1ccnc(O)n1 499, N-H in ammonia, N 449; ΔH 968 - 948 = 20 kJ/mol